Relaxed molecules: computed positions (Å); atoms in no particular order

atom x y z
H1 -1.579 1.663 1.913
H2 -0.785 -1.332 -1.029
C3 -0.160 -0.485 -1.304
C4 -0.014 0.358 1.047
C5 -0.956 -0.469 1.880
H6 -0.541 -1.183 2.574
H7 1.607 -1.278 -0.425
H8 0.183 1.547 -0.726
O9 2.162 0.109 -1.769
C10 1.285 -0.934 -1.408
H11 1.042 0.204 1.224
H12 -1.448 0.966 -0.410
H13 1.895 0.419 -2.640
C14 -0.393 0.692 -0.372
H15 -1.887 -0.770 1.420
C16 -0.773 0.995 2.174
H17 1.355 -1.775 -2.102
H18 -0.225 1.267 3.062
Br19 -0.767 0.005 -3.110

SMILES: OC[C@H](Br)CC1CC1

---

atom x y z
C1 -1.555 0.380 1.072
H2 3.020 0.342 0.899
H3 4.246 -0.758 -1.698
N4 6.160 1.440 -0.302
C5 5.272 0.729 -0.519
C6 -2.717 0.220 -1.041
C7 2.027 -1.180 -0.361
H8 -4.322 1.597 -1.341
C9 -1.726 -0.221 -0.169
O10 1.036 -1.112 0.554
H11 -2.819 -0.265 -2.002
H12 0.185 -2.830 -0.204
C13 -2.407 1.420 1.441
O14 2.023 -1.899 -1.323
C15 3.121 -0.246 -0.002
C16 -3.404 1.863 0.584
C17 -0.120 -1.900 0.262
H18 -0.602 -2.058 1.225
H19 -4.056 2.673 0.879
O20 -0.958 -1.263 -0.637
C21 4.186 -0.154 -0.802
C22 -3.552 1.260 -0.662
H23 -0.766 0.074 1.739
H24 -2.275 1.889 2.406

SMILES: N#C/C=C/C(=O)OCOc1ccccc1

---

atom x y z
H1 1.624 -0.030 4.322
O2 -1.648 -1.098 -2.266
C3 1.580 -0.710 2.260
H4 1.545 0.602 -3.728
H5 -0.591 1.378 3.528
H6 -0.379 -1.378 -0.656
C7 0.645 0.171 -3.314
H8 2.395 -1.385 2.078
C9 -0.705 -0.587 -1.335
H10 -0.145 -0.102 -3.999
C11 0.513 -0.001 -2.000
O12 0.769 -0.460 1.196
H13 1.303 0.298 -1.322
H14 -1.826 1.662 1.102
C15 -1.434 0.472 -0.559
C16 -0.192 0.414 1.620
C17 1.166 -0.020 3.350
H18 -2.225 0.953 -1.120
C19 -1.199 0.879 0.696
H20 -1.207 -1.773 -2.787
C21 0.013 0.715 2.936

SMILES: C=C[C@H](O)/C=C\c1ccco1

---

atom x y z
O1 0.412 3.409 -0.491
C2 -0.611 1.360 -0.581
C3 -0.384 -0.104 -0.899
H4 -1.359 -0.598 -0.900
H5 -0.408 -2.775 -0.225
H6 0.928 3.538 0.312
C7 -0.057 -1.283 1.384
H8 1.528 -0.400 0.137
H9 1.259 -2.847 0.502
H10 0.020 -0.189 -1.910
H11 -1.320 1.814 -1.275
C12 0.521 -0.790 0.088
H13 0.543 -1.211 2.278
H14 -1.119 -1.149 1.537
H15 -0.975 1.487 0.442
C16 0.370 -2.263 0.323
O17 0.651 1.998 -0.723

SMILES: OOCCC1CC1

---

atom x y z
H1 2.113 1.171 -0.383
H2 0.747 1.885 2.133
C3 -1.763 -1.859 -1.988
H4 -2.274 -0.662 1.141
F5 4.160 0.900 1.517
H6 -2.872 -2.575 -0.293
H7 -0.586 -0.885 -3.494
C8 3.066 0.112 1.502
C9 0.509 1.064 1.434
H10 0.010 1.027 -2.056
H11 0.258 0.227 2.091
B12 1.856 0.817 0.721
C13 -1.084 0.315 -0.354
C14 -0.616 0.235 -1.665
H15 -2.029 -2.696 -2.617
H16 -0.419 2.319 -0.057
H17 -1.529 1.737 1.171
C18 -0.681 1.450 0.548
F19 2.808 -0.199 2.784
F20 3.412 -1.037 0.891
C21 -0.953 -0.843 -2.478
C22 -1.898 -0.712 0.127
C23 -2.237 -1.790 -0.681

SMILES: FC(F)(F)BCCc1ccccc1

---

atom x y z
H1 0.774 1.822 -2.100
H2 0.805 -0.792 -1.227
C3 0.756 -2.062 3.506
O4 -0.838 -0.219 -3.121
H5 2.261 0.971 -1.711
O6 1.067 -0.878 2.916
H7 -0.075 -3.938 2.796
H8 -3.285 0.305 -3.398
C9 -0.968 0.321 -0.798
C10 0.250 -2.240 1.349
C11 1.612 2.249 -0.098
H12 -1.488 -0.396 -0.152
C13 0.998 0.134 0.731
C14 1.568 1.300 1.067
C15 1.319 1.329 -1.297
C16 -1.525 0.156 -2.196
H17 0.852 3.029 0.016
H18 -3.585 -0.151 -1.702
C19 0.252 -2.933 2.600
C20 0.755 -0.997 1.592
C21 -2.989 0.472 -2.368
H22 1.922 1.544 2.058
H23 2.570 2.760 -0.193
H24 -3.179 1.510 -2.091
C25 0.543 0.134 -0.712
H26 0.949 -2.124 4.561
H27 -1.251 1.310 -0.422
H28 -0.070 -2.616 0.392

SMILES: CC(=O)C[C@H]1CCC=C1c1ccco1